# Bond dissociation enthalpy by substituent, computed (gas phase, 298.15 K, from a machine-learned potential, ±0.5 kcal/mol)

substituent: molecule, product, bond dissociation enthalpy (kcal/mol)
vinyl: C=CCNC(=O)CC(N)=O, C=C[CH]NC(=O)CC(N)=O + [H], 79.2
cyano: N#CCNC(=O)CC(N)=O, N#C[CH]NC(=O)CC(N)=O + [H], 84.6
methoxycarbonyl: COC(=O)CNC(=O)CC(N)=O, COC(=O)[CH]NC(=O)CC(N)=O + [H], 85.4
mercapto: NC(=O)CC(=O)NCS, NC(=O)CC(=O)N[CH]S + [H], 92.0
aminomethyl: NCCNC(=O)CC(N)=O, NC[CH]NC(=O)CC(N)=O + [H], 92.7
chloro: NC(=O)CC(=O)NCCl, NC(=O)CC(=O)N[CH]Cl + [H], 94.9
tert-butyl: CC(C)(C)CNC(=O)CC(N)=O, CC(C)(C)[CH]NC(=O)CC(N)=O + [H], 95.1
fluoro: NC(=O)CC(=O)NCF, NC(=O)CC(=O)N[CH]F + [H], 98.6